Vibrations of COCC[C@H](OC(C)=O)C(F)(F)F, C7H11F3O3, calculated (isolated molecules, harmonic):

Vibrational wavenumbers, cm⁻¹: 50, 61, 70, 87, 102, 106, 146, 159, 182, 239, 262, 282, 308, 328, 330, 451, 480, 512, 563, 581, 596, 643, 714, 829, 871, 927, 971, 992, 1038, 1068, 1072, 1112, 1144, 1165, 1182, 1198, 1221, 1228, 1271, 1273, 1302, 1319, 1360, 1397, 1413, 1425, 1443, 1475, 1481, 1483, 1487, 1501, 1512, 1526, 1807, 2990, 3000, 3028, 3060, 3064, 3065, 3094, 3120, 3137, 3145, 3182
Zero-point energy: 116.7 kcal/mol
Entropy at 298.15 K (vibrations below 60 cm^-1 counted as 60): 497.7 J/(mol K)
Rotational constants (GHz): 1.215, 0.544, 0.441